# Bond dissociation enthalpy by substituent, computed (isolated molecules, 298.15 K, from a machine-learned potential, ±2 kJ/mol)

substituent	molecule	product	bond dissociation enthalpy (kJ/mol)
H	CC(=O)Cc1ccc(C)cc1	C[C]=O + [CH2]c1ccc(C)cc1	297.4
silyl	Cc1ccc(CC(=O)C[SiH3])cc1	[CH2]c1ccc(C)cc1 + O=[C]C[SiH3]	300.7
carbamoyl	Cc1ccc(CC(=O)CC(N)=O)cc1	[CH2]c1ccc(C)cc1 + NC(=O)C[C]=O	306.3
difluoromethyl	Cc1ccc(CC(=O)CC(F)F)cc1	[CH2]c1ccc(C)cc1 + O=[C]CC(F)F	306.3
cyano	Cc1ccc(CC(=O)CC#N)cc1	[CH2]c1ccc(C)cc1 + N#CC[C]=O	314.6
cyclobutyl	Cc1ccc(CC(=O)CC2CCC2)cc1	[CH2]c1ccc(C)cc1 + O=[C]CC1CCC1	300.3